## Deprotonation enthalpies (computed, gas phase, 298.15 K, ±1.9 kJ/mol)

### C#CCC=NCF

| ion formed | atom | deprotonation enthalpy (kJ/mol) |
| --- | --- | --- |
| [C-]#CCC=NCF | C | 1566.0 |

### CCN=CCC(N)=O

| ion formed | atom | deprotonation enthalpy (kJ/mol) |
| --- | --- | --- |
| CCN=C[CH-]C(N)=O | C | 1464.6 |
| CCN=CCC([NH-])=O | N | 1496.7 |